Calculated bond strengths (isolated molecules, 298.15 K, some bonds left out, machine-learned potential, ±2 kJ/mol)

**CS(=O)CC(=O)C=C(O)c1ccccc1**

bond	radicals formed	bond dissociation enthalpy (kJ/mol)
C-S	[CH3] (methyl radical) + O=[S]CC(=O)C=C(O)c1ccccc1	233
C-S	C[S]=O + [CH2]C(=O)C=C(O)c1ccccc1	202
C-C	[CH2]S(C)=O + O=[C]C=C(O)c1ccccc1	372
C-C	CS(=O)C[C]=O + [CH]=C(O)c1ccccc1	472
C-O	CS(=O)CC(=O)C=[C]c1ccccc1 + [OH] (hydroxyl radical)	474
C-H	[CH2]S(=O)CC(=O)C=C(O)c1ccccc1 + [H] (hydrogen atom)	426
C-H	CS(=O)[CH]C(=O)C=C(O)c1ccccc1 + [H] (hydrogen atom)	393
C-H	CS(=O)CC(=O)[C]=C(O)c1ccccc1 + [H] (hydrogen atom)	488
O-H	CS(=O)CC(=O)C=C([O])c1ccccc1 + [H] (hydrogen atom)	406
C-H	CS(=O)CC(=O)C=C(O)c1[c]cccc1 + [H] (hydrogen atom)	478
C-H	CS(=O)CC(=O)C=C(O)c1c[c]ccc1 + [H] (hydrogen atom)	472
C-H	CS(=O)CC(=O)C=C(O)c1cc[c]cc1 + [H] (hydrogen atom)	472

**C#Cc1ccncc1C(C)=O**

bond	radicals formed	bond dissociation enthalpy (kJ/mol)
C-C	[C]#C + CC(=O)c1[c]ccnc1	564
C-C	C#Cc1[c]cncc1 + C[C]=O (acetyl radical)	401
C-C	C#Cc1ccncc1[C]=O + [CH3] (methyl radical)	350
C-H	[C]#Cc1ccncc1C(C)=O + [H] (hydrogen atom)	553
C-H	C#Cc1[c]cncc1C(C)=O + [H] (hydrogen atom)	479
C-H	C#Cc1c[c]ncc1C(C)=O + [H] (hydrogen atom)	452
C-H	C#Cc1ccn[c]c1C(C)=O + [H] (hydrogen atom)	446
C-H	C#Cc1ccncc1C([CH2])=O + [H] (hydrogen atom)	399

**CC(=O)OCNC(=O)c1cccc(N(C)C)c1**

bond	radicals formed	bond dissociation enthalpy (kJ/mol)
C-C	[CH3] (methyl radical) + CN(C)c1cccc(C(=O)NCO[C]=O)c1	397
C-O	C[C]=O (acetyl radical) + CN(C)c1cccc(C(=O)NC[O])c1	422
C-O	CC([O])=O + [CH2]NC(=O)c1cccc(N(C)C)c1	359
C-N	[CH2]OC(C)=O + CN(C)c1cccc(C([NH])=O)c1	410
C-N	CC(=O)OC[NH] + CN(C)c1cccc([C]=O)c1	412
C-C	CC(=O)OCN[C]=O + CN(C)c1c[c]ccc1	429
C-N	CC(=O)OCNC(=O)c1c[c]ccc1 + C[N]C	400
C-N	C[N]c1cccc(C(=O)NCOC(C)=O)c1 + [CH3] (methyl radical)	296
C-H	[CH2]C(=O)OCNC(=O)c1cccc(N(C)C)c1 + [H] (hydrogen atom)	414
C-H	CC(=O)O[CH]NC(=O)c1cccc(N(C)C)c1 + [H] (hydrogen atom)	413
N-H	CC(=O)OC[N]C(=O)c1cccc(N(C)C)c1 + [H] (hydrogen atom)	457
C-H	CC(=O)OCNC(=O)c1[c]ccc(N(C)C)c1 + [H] (hydrogen atom)	469
C-H	CC(=O)OCNC(=O)c1c[c]cc(N(C)C)c1 + [H] (hydrogen atom)	471
C-H	CC(=O)OCNC(=O)c1cc[c]c(N(C)C)c1 + [H] (hydrogen atom)	466
C-H	[CH2]N(C)c1cccc(C(=O)NCOC(C)=O)c1 + [H] (hydrogen atom)	377
C-H	CC(=O)OCNC(=O)c1[c]c(N(C)C)ccc1 + [H] (hydrogen atom)	461

**C=CC(N)C(=O)NCCC**

bond	radicals formed	bond dissociation enthalpy (kJ/mol)
C-C	[CH]=C (vinyl radical) + CCCNC(=O)[CH]N	371
C-N	C=C[CH]C(=O)NCCC + [NH2] (amino radical)	301
C-C	C=C[CH]N + CCCN[C]=O	282
C-N	C=CC(N)[C]=O + CCC[NH]	411
C-N	C=CC(N)C([NH])=O + [CH2]CC	415
C-C	[CH2]NC(=O)C(N)C=C + [CH2]C (ethyl radical)	345
C-C	[CH2]CNC(=O)C(N)C=C + [CH3] (methyl radical)	378
C-H	[CH]=CC(N)C(=O)NCCC + [H] (hydrogen atom)	462
C-H	C=[C]C(N)C(=O)NCCC + [H] (hydrogen atom)	461
C-H	C=C[C](N)C(=O)NCCC + [H] (hydrogen atom)	315
N-H	C=CC([NH])C(=O)NCCC + [H] (hydrogen atom)	423
N-H	C=CC(N)C(=O)[N]CCC + [H] (hydrogen atom)	459
C-H	C=CC(N)C(=O)N[CH]CC + [H] (hydrogen atom)	394
C-H	C=CC(N)C(=O)NC[CH]C + [H] (hydrogen atom)	417
C-H	[CH2]CCNC(=O)C(N)C=C + [H] (hydrogen atom)	424